## Calculated bonds broken and formed (gas phase, 298.15 K, bond dissociation enthalpies in kJ/mol, ±3 kJ/mol)

CS(=O)(=O)CC(CC=O)c1ccncc1 + hydrogen ([H][H]) → O=CCCc1ccncc1 + dimethyl sulfone (CS(C)(=O)=O); broken C-C in CS(=O)(=O)CC(CC=O)c1ccncc1 337.5, H-H in hydrogen ([H][H]) 435.4; formed C-H in O=CCCc1ccncc1 371.5, C-H in dimethyl sulfone (CS(C)(=O)=O) 437.7; ΔH 772.9 - 809.2 = -36.3 kJ/mol